**Computed conformers (isolated molecules, atoms numbered as in the SMILES, hydrogens last, ±0.1 kcal/mol)**

**C=CCC/N=C(\CC#N)OC**

conformer	shape	ΔE (kcal/mol)
1	C1-C2-C3-C4 -104°; C2-C3-C4-N5 73°; C3-C4-N5-C6 -107°; N5-C6-C7-C8 -73°; N5-C6-O10-C11 1°	0.00
2	C1-C2-C3-C4 111°; C2-C3-C4-N5 63°; C3-C4-N5-C6 -111°; N5-C6-C7-C8 -74°; N5-C6-O10-C11 1°	0.08
3	C1-C2-C3-C4 -112°; C2-C3-C4-N5 -176°; C3-C4-N5-C6 -108°; N5-C6-C7-C8 66°; N5-C6-O10-C11 -1°	0.08
4	C1-C2-C3-C4 -105°; C2-C3-C4-N5 71°; C3-C4-N5-C6 -98°; N5-C6-C7-C8 125°; N5-C6-O10-C11 -3°	0.36
5	C1-C2-C3-C4 -121°; C2-C3-C4-N5 -61°; C3-C4-N5-C6 -114°; N5-C6-C7-C8 67°; N5-C6-O10-C11 -1°	0.83

**C=CCC/N=C(\CC(=C)C)OC**

conformer	shape	ΔE (kcal/mol)
1	C1-C2-C3-C4 -115°; C2-C3-C4-N5 -177°; C3-C4-N5-C6 -106°; N5-C6-C7-C8 78°; C6-C7-C8-C9 -123°	0.00
2	C1-C2-C3-C4 -107°; C2-C3-C4-N5 71°; C3-C4-N5-C6 -108°; N5-C6-C7-C8 -80°; C6-C7-C8-C9 1°	0.24
3	C1-C2-C3-C4 121°; C2-C3-C4-N5 64°; C3-C4-N5-C6 -179°; N5-C6-C7-C8 82°; C6-C7-C8-C9 -122°	0.72
4	C1-C2-C3-C4 -118°; C2-C3-C4-N5 -178°; C3-C4-N5-C6 -172°; N5-C6-C7-C8 -81°; C6-C7-C8-C9 121°	0.83
5	C1-C2-C3-C4 -116°; C2-C3-C4-N5 -176°; C3-C4-N5-C6 -180°; N5-C6-C7-C8 86°; C6-C7-C8-C9 -119°	0.94

**C=CCC/N=C(/CC(=O)OC)OC**

conformer	shape	ΔE (kcal/mol)
1	C1-C2-C3-C4 -122°; C2-C3-C4-N5 -64°; C3-C4-N5-C6 -179°; N5-C6-C7-C8 -99°; C6-C7-C8-O9 -19°	0.00
2	C1-C2-C3-C4 121°; C2-C3-C4-N5 62°; C3-C4-N5-C6 -180°; N5-C6-C7-C8 -98°; C6-C7-C8-O9 -80°	0.49
3	C1-C2-C3-C4 -121°; C2-C3-C4-N5 -60°; C3-C4-N5-C6 -84°; N5-C6-C7-C8 -99°; C6-C7-C8-O9 -20°	0.59
4	C1-C2-C3-C4 -120°; C2-C3-C4-N5 67°; C3-C4-N5-C6 -172°; N5-C6-C7-C8 -101°; C6-C7-C8-O9 -16°	0.70

**C=CCC/N=C(\CC(=O)OC)OC**

conformer	shape	ΔE (kcal/mol)
1	C1-C2-C3-C4 -107°; C2-C3-C4-N5 72°; C3-C4-N5-C6 -108°; N5-C6-C7-C8 -81°; C6-C7-C8-O9 4°	0.00
2	C1-C2-C3-C4 -117°; C2-C3-C4-N5 -68°; C3-C4-N5-C6 105°; N5-C6-C7-C8 -140°; C6-C7-C8-O9 -123°	0.11
3	C1-C2-C3-C4 116°; C2-C3-C4-N5 174°; C3-C4-N5-C6 99°; N5-C6-C7-C8 86°; C6-C7-C8-O9 -2°	0.50
4	C1-C2-C3-C4 -117°; C2-C3-C4-N5 -178°; C3-C4-N5-C6 177°; N5-C6-C7-C8 -84°; C6-C7-C8-O9 8°	0.52
5	C1-C2-C3-C4 -124°; C2-C3-C4-N5 -65°; C3-C4-N5-C6 170°; N5-C6-C7-C8 -88°; C6-C7-C8-O9 2°	0.60

**C=CCC/N=C(/CC1CC1)OC**

conformer	shape	ΔE (kcal/mol)
1	C1-C2-C3-C4 -121°; C2-C3-C4-N5 -64°; C3-C4-N5-C6 169°; N5-C6-C7-C8 -96°; C6-C7-C8-C9 -19°	0.00
2	C1-C2-C3-C4 -123°; C2-C3-C4-N5 -63°; C3-C4-N5-C6 177°; N5-C6-C7-C8 4°; C6-C7-C8-C9 89°	0.03
3	C1-C2-C3-C4 121°; C2-C3-C4-N5 64°; C3-C4-N5-C6 -177°; N5-C6-C7-C8 4°; C6-C7-C8-C9 158°	0.16
4	C1-C2-C3-C4 -118°; C2-C3-C4-N5 -177°; C3-C4-N5-C6 -180°; N5-C6-C7-C8 -93°; C6-C7-C8-C9 -20°	0.20
5	C1-C2-C3-C4 -114°; C2-C3-C4-N5 67°; C3-C4-N5-C6 -99°; N5-C6-C7-C8 5°; C6-C7-C8-C9 158°	0.26

**C=CCC/N=C(\CC1CC1)OC**

conformer	shape	ΔE (kcal/mol)
1	C1-C2-C3-C4 116°; C2-C3-C4-N5 65°; C3-C4-N5-C6 -112°; N5-C6-C7-C8 -84°; C6-C7-C8-C9 -81°	0.00
2	C1-C2-C3-C4 119°; C2-C3-C4-N5 65°; C3-C4-N5-C6 -127°; N5-C6-C7-C8 -77°; C6-C7-C8-C9 -150°	0.10
3	C1-C2-C3-C4 -107°; C2-C3-C4-N5 71°; C3-C4-N5-C6 -107°; N5-C6-C7-C8 -86°; C6-C7-C8-C9 -81°	0.13
4	C1-C2-C3-C4 -117°; C2-C3-C4-N5 -177°; C3-C4-N5-C6 -112°; N5-C6-C7-C8 75°; C6-C7-C8-C9 76°	0.25
5	C1-C2-C3-C4 116°; C2-C3-C4-N5 173°; C3-C4-N5-C6 98°; N5-C6-C7-C8 90°; C6-C7-C8-C9 81°	0.44